Effects of one substituent, computed (gas phase, 298.15 K, ±0.5 kcal/mol)

Bond dissociation enthalpy:

substituent     molecule                         product                                   bond dissociation enthalpy (kcal/mol)
bromo           CC(=O)NN1CCC(Br)CC1=O            CC(=O)NN1C[CH]C(Br)CC1=O + [H]            97.5
methylsulfonyl  CC(=O)NN1CCC(S(C)(=O)=O)CC1=O    CC(=O)NN1C[CH]C(S(C)(=O)=O)CC1=O + [H]    98.5
chloro          CC(=O)NN1CCC(Cl)CC1=O            CC(=O)NN1C[CH]C(Cl)CC1=O + [H]            99.6
amino           CC(=O)NN1CCC(N)CC1=O             CC(=O)NN1C[CH]C(N)CC1=O + [H]             99.6
vinyl           C=CC1CCN(NC(C)=O)C(=O)C1         C=CC1[CH]CN(NC(C)=O)C(=O)C1 + [H]         100.1
cyclopropyl     CC(=O)NN1CCC(C2CC2)CC1=O         CC(=O)NN1C[CH]C(C2CC2)CC1=O + [H]         100.1
formyl          CC(=O)NN1CCC(C=O)CC1=O           CC(=O)NN1C[CH]C(C=O)CC1=O + [H]           100.2
methyl          CC(=O)NN1CCC(C)CC1=O             CC(=O)NN1C[CH]C(C)CC1=O + [H]             100.3
nitro           CC(=O)NN1CCC([N+](=O)[O-])CC1=O  CC(=O)NN1C[CH]C([N+](=O)[O-])CC1=O + [H]  100.9
ethynyl         C#CC1CCN(NC(C)=O)C(=O)C1         C#CC1[CH]CN(NC(C)=O)C(=O)C1 + [H]         101.0
acetamido       CC(=O)NC1CCN(NC(C)=O)C(=O)C1     CC(=O)NC1[CH]CN(NC(C)=O)C(=O)C1 + [H]     101.1
cyano           CC(=O)NN1CCC(C#N)CC1=O           CC(=O)NN1C[CH]C(C#N)CC1=O + [H]           101.3

substituent      molecule              product                        bond dissociation enthalpy (kcal/mol)
vinyl            C=CCOC(=O)NCC         [CH2]C=C + CCNC([O])=O         73.6
ethynyl          C#CCOC(=O)NCC         C#C[CH2] + CCNC([O])=O         74.5
acetyl           CCNC(=O)OCC(C)=O      CCNC([O])=O + [CH2]C(C)=O      82.3
carboxy          CCNC(=O)OCC(=O)O      CCNC([O])=O + [CH2]C(=O)O      82.9
mercapto         CCNC(=O)OCS           CCNC([O])=O + [CH2]S           83.6
carbamoyl        CCNC(=O)OCC(N)=O      CCNC([O])=O + [CH2]C(N)=O      85.3
amino            CCNC(=O)OCN           CCNC([O])=O + [CH2]N           86.9
cyclopropyl      CCNC(=O)OCC1CC1       CCNC([O])=O + [CH2]C1CC1       87.0
H                CCNC(=O)OC            CCNC([O])=O + [CH3]            87.3
trifluoromethyl  CCNC(=O)OCC(F)(F)F    CCNC([O])=O + [CH2]C(F)(F)F    88.3
methylsulfonyl   CCNC(=O)OCS(C)(=O)=O  CCNC([O])=O + [CH2]S(C)(=O)=O  88.7
isopropyl        CCNC(=O)OCC(C)C       CCNC([O])=O + [CH2]C(C)C       90.0

Deprotonation enthalpy:

substituent      molecule             product                  deprotonation enthalpy (kcal/mol)
nitro            CC(F)CC[N+](=O)[O-]  CC(F)C[CH-][N+](=O)[O-]  350.4
formyl           CC(F)CCC=O           CC(F)C[CH-]C=O           357.8
acetyl           CC(=O)CCC(C)F        CC(=O)[CH-]CC(C)F        360.5
methylsulfonyl   CC(F)CCS(C)(=O)=O    CC(F)C[CH-]S(C)(=O)=O    362.3
carboxy          CC(F)CCC(=O)O        CC(F)C[CH-]C(=O)O        362.6
methoxycarbonyl  COC(=O)CCC(C)F       COC(=O)[CH-]CC(C)F       365.5
carbamoyl        CC(F)CCC(N)=O        CC(F)C[CH-]C(N)=O        368.6
cyano            CC(F)CCC#N           CC(F)C[CH-]C#N           369.1